## Enthalpies of isomers of C6H13NO (calculated, isolated molecules, 298.15 K, ±1.5 kJ/mol)

isomer	relative enthalpy (kJ/mol)
CCO[C@H]1CCNC1	0
CC(C)(C)[C@H]1N[C@@H]1O	21
CCC/N=C/COC	48
CN(C)[C@H]1CC[C@@H]1O	54
CC(C)(C)C/C=N/O	63
CCN(C)/C=C/OC	85